## Calculated torsional profiles (isolated molecules, the rest relaxed at each angle, atoms numbered as in the SMILES, hydrogens last, from a machine-learned potential, ±0.004 eV)

### Clc1ccc(-c2ncccn2)cc1

C4-C5-C6-N7 angle (degrees): relative energy (eV)
- 0: 0.000
- 60: 0.189
- 120: 0.187
- 180: 0.000
- 240: 0.187
- 300: 0.189

### Nc1ccc([C@@H]2CC2=O)cc1

C4-C5-C6-C7 angle (degrees): relative energy (eV)
- 0: 0.033
- 60: 0.006
- 120: 0.004
- 180: 0.039
- 240: 0.010
- 300: 0.003

### C[S@@](=O)C#CCc1cccs1

C5-C6-C7-C8 angle (degrees): relative energy (eV)
- 0: 0.000
- 60: 0.033
- 120: 0.001
- 180: 0.013
- 240: 0.003
- 300: 0.025

### C=CC(=C)OC

C2-C3-O5-C6 angle (degrees): relative energy (eV)
- 0: 0.420
- 60: 0.245
- 120: 0.197
- 180: 0.000
- 240: 0.197
- 300: 0.245

### CC(=O)[C@@H](F)Cl

C1-C2-C4-F5 angle (degrees): relative energy (eV)
- 0: 0.058
- 60: 0.132
- 120: 0.179
- 180: 0.078
- 240: 0.144
- 300: 0.019